Geometry and vibrations, calculated (isolated molecules, Å, at the energy minimum)

**CC(=O)c1ccc2cccc(O)c2c1, C12H10O2**

Frequencies (harmonic, cm-1): 50, 78, 148, 161, 171, 196, 281, 288, 323, 359, 426, 437, 470, 487, 525, 538, 573, 591, 597, 676, 683, 732, 752, 803, 848, 871, 884, 905, 922, 967, 979, 1003, 1048, 1060, 1083, 1110, 1159, 1179, 1206, 1251, 1266, 1306, 1312, 1384, 1396, 1414, 1425, 1477, 1479, 1488, 1515, 1553, 1631, 1646, 1683, 1740, 3049, 3121, 3166, 3172, 3182, 3188, 3206, 3214, 3220, 3842
Zero-point energy: 496 kJ/mol
Entropy at 298.15 K (vibrations below 60 cm^-1 counted as 60): 442.1 J/(mol K)
Rotational constants (GHz): 1.430, 0.474, 0.357

24
CC(=O)c1ccc2cccc(O)c2c1
C -0.893 2.828 -2.255
C -0.562 1.414 -2.661
O -0.561 1.085 -3.831
C -0.231 0.422 -1.597
C 0.076 -0.906 -1.989
C 0.386 -1.850 -1.051
C 0.411 -1.529 0.331
C 0.734 -2.491 1.317
C 0.748 -2.138 2.641
C 0.444 -0.820 3.043
C 0.128 0.126 2.101
O -0.176 1.416 2.419
C 0.104 -0.201 0.720
C -0.217 0.762 -0.264
H -1.124 3.399 -3.148
H -1.745 2.845 -1.576
H -0.050 3.283 -1.736
H 0.056 -1.142 -3.042
H 0.619 -2.864 -1.351
H 0.969 -3.501 1.011
H 0.996 -2.870 3.396
H 0.458 -0.556 4.092
H -0.122 1.521 3.371
H -0.448 1.766 0.058

**CC(=O)c1ccc2ccccc2c1, C12H10O**

Frequencies (harmonic, cm-1): 52, 85, 165, 167, 184, 234, 323, 355, 397, 457, 471, 482, 521, 583, 585, 626, 663, 676, 758, 782, 784, 840, 876, 881, 913, 956, 973, 975, 998, 1002, 1039, 1048, 1090, 1150, 1161, 1170, 1215, 1255, 1290, 1310, 1378, 1393, 1401, 1425, 1472, 1479, 1488, 1504, 1548, 1623, 1643, 1678, 1741, 3048, 3120, 3166, 3176, 3180, 3181, 3187, 3195, 3208, 3215
Zero-point energy: 484 kJ/mol
Entropy at 298.15 K (vibrations below 60 cm^-1 counted as 60): 420.2 J/(mol K)
Rotational constants (GHz): 2.142, 0.491, 0.401

23
CC(=O)c1ccc2ccccc2c1
C -0.911 -1.170 3.393
C -0.723 -1.960 2.122
O -0.870 -3.166 2.111
C -0.349 -1.234 0.873
C -0.171 -1.990 -0.314
C 0.172 -1.371 -1.483
C 0.355 0.035 -1.536
C 0.708 0.702 -2.734
C 0.875 2.063 -2.753
C 0.699 2.821 -1.574
C 0.359 2.200 -0.400
C 0.179 0.796 -0.353
C -0.176 0.130 0.845
H -1.703 -0.431 3.271
H 0.003 -0.637 3.653
H -1.173 -1.857 4.191
H -0.314 -3.059 -0.262
H 0.307 -1.948 -2.389
H 0.842 0.120 -3.635
H 1.143 2.562 -3.673
H 0.834 3.893 -1.602
H 0.222 2.776 0.507
H -0.307 0.723 1.741

**CC(=O)c1cccc2ccc(C(C)C)cc12, C15H16O**

Frequencies (harmonic, cm-1): 36, 42, 63, 119, 132, 170, 180, 209, 225, 234, 262, 270, 330, 358, 376, 413, 437, 463, 497, 547, 552, 566, 598, 614, 693, 699, 702, 764, 806, 842, 849, 857, 925, 932, 934, 935, 965, 973, 981, 992, 1029, 1043, 1065, 1098, 1139, 1149, 1167, 1185, 1203, 1235, 1253, 1275, 1307, 1335, 1352, 1374, 1392, 1401, 1404, 1412, 1423, 1479, 1482, 1489, 1491, 1493, 1497, 1509, 1517, 1548, 1620, 1640, 1672, 1734, 3031, 3034, 3044, 3050, 3104, 3110, 3116, 3119, 3124, 3164, 3170, 3177, 3188, 3198, 3213, 3236
Zero-point energy: 706 kJ/mol
Entropy at 298.15 K (vibrations below 60 cm^-1 counted as 60): 504.3 J/(mol K)
Rotational constants (GHz): 0.849, 0.369, 0.275

32
CC(=O)c1cccc2ccc(C(C)C)cc12
C 0.229 2.097 -3.913
C 0.576 1.271 -2.694
O 1.674 1.388 -2.184
C -0.450 0.317 -2.172
C -1.429 -0.119 -3.043
C -2.395 -1.069 -2.662
C -2.389 -1.562 -1.385
C -1.427 -1.122 -0.445
C -1.449 -1.611 0.884
C -0.537 -1.180 1.807
C 0.453 -0.232 1.451
C 1.451 0.247 2.479
C 0.758 1.002 3.612
C 2.283 -0.910 3.030
C 0.495 0.246 0.163
C -0.434 -0.178 -0.825
H 0.241 1.473 -4.807
H 0.984 2.869 -4.021
H -0.760 2.543 -3.828
H -1.451 0.259 -4.054
H -3.132 -1.401 -3.378
H -3.124 -2.292 -1.072
H -2.209 -2.332 1.157
H -0.574 -1.564 2.818
H 2.126 0.939 1.970
H 0.187 1.847 3.228
H 0.072 0.349 4.152
H 1.492 1.378 4.325
H 1.656 -1.618 3.573
H 3.039 -0.538 3.721
H 2.785 -1.449 2.228
H 1.259 0.954 -0.113

**CC(=O)c1cccc2ccc(N(C)C)cc12, C14H15NO**

Frequencies (harmonic, cm-1): 17, 50, 65, 121, 130, 155, 178, 205, 212, 221, 270, 320, 332, 350, 394, 418, 465, 486, 502, 533, 550, 556, 604, 608, 689, 692, 707, 760, 793, 836, 846, 874, 899, 935, 954, 968, 986, 992, 1025, 1045, 1087, 1105, 1132, 1144, 1156, 1181, 1189, 1214, 1250, 1271, 1282, 1316, 1366, 1373, 1392, 1406, 1422, 1452, 1477, 1480, 1487, 1493, 1495, 1498, 1511, 1518, 1538, 1556, 1613, 1641, 1667, 1721, 2989, 2994, 3050, 3091, 3093, 3124, 3135, 3144, 3164, 3173, 3176, 3200, 3220, 3223, 3292
Zero-point energy: 677 kJ/mol
Entropy at 298.15 K (vibrations below 60 cm^-1 counted as 60): 502.7 J/(mol K)
Rotational constants (GHz): 0.841, 0.402, 0.274

31
CC(=O)c1cccc2ccc(N(C)C)cc12
C 4.189 0.168 -0.859
C 2.694 -0.075 -0.799
O 2.155 -0.615 -1.750
C 1.951 0.352 0.423
C 2.691 0.818 1.495
C 2.098 1.223 2.703
C 0.735 1.165 2.831
C -0.069 0.711 1.766
C -1.477 0.660 1.902
C -2.282 0.239 0.883
C -1.717 -0.162 -0.360
N -2.543 -0.537 -1.407
C -1.923 -1.161 -2.558
C -3.888 -0.981 -1.098
C -0.336 -0.147 -0.503
C 0.516 0.293 0.536
H 4.426 1.221 -0.712
H 4.534 -0.151 -1.837
H 4.708 -0.404 -0.092
H 3.766 0.870 1.416
H 2.718 1.575 3.515
H 0.253 1.468 3.752
H -1.916 0.967 2.843
H -3.350 0.218 1.033
H -1.187 -0.495 -3.003
H -1.423 -2.104 -2.308
H -2.691 -1.357 -3.302
H -3.903 -1.842 -0.420
H -4.470 -0.179 -0.651
H -4.380 -1.262 -2.024
H 0.122 -0.475 -1.415

**CC(=O)c1cccc2ccc(O)cc12, C12H10O2**

Frequencies (harmonic, cm-1): 24, 81, 143, 188, 190, 203, 300, 308, 350, 405, 413, 421, 446, 486, 513, 546, 551, 603, 608, 684, 704, 732, 762, 797, 844, 847, 899, 925, 937, 969, 975, 991, 1028, 1045, 1102, 1143, 1156, 1196, 1202, 1242, 1254, 1302, 1313, 1370, 1394, 1406, 1421, 1481, 1489, 1493, 1501, 1568, 1629, 1641, 1672, 1727, 3051, 3125, 3165, 3177, 3182, 3202, 3212, 3220, 3228, 3828
Zero-point energy: 497 kJ/mol
Entropy at 298.15 K (vibrations below 60 cm^-1 counted as 60): 438.0 J/(mol K)
Rotational constants (GHz): 1.051, 0.606, 0.386

24
CC(=O)c1cccc2ccc(O)cc12
C -3.485 0.430 -0.678
C -2.021 0.270 -1.030
O -1.710 0.146 -2.201
C -1.017 0.277 0.076
C -1.447 0.642 1.338
C -0.577 0.706 2.440
C 0.742 0.382 2.271
C 1.234 -0.011 1.007
C 2.601 -0.353 0.853
C 3.105 -0.739 -0.356
C 2.241 -0.794 -1.469
O 2.807 -1.186 -2.643
C 0.912 -0.467 -1.365
C 0.365 -0.065 -0.121
H -3.800 -0.305 0.061
H -3.680 1.421 -0.268
H -4.059 0.306 -1.590
H -2.484 0.898 1.493
H -0.954 1.008 3.406
H 1.431 0.421 3.105
H 3.246 -0.303 1.720
H 4.144 -1.001 -0.486
H 2.132 -1.179 -3.327
H 0.274 -0.505 -2.234

**CC(=O)c1cccc2ccc([N+](=O)[O-])cc12, C12H9NO3**

Frequencies (harmonic, cm-1): 36, 40, 70, 126, 138, 172, 189, 245, 258, 325, 330, 388, 400, 464, 488, 508, 542, 547, 592, 600, 635, 660, 702, 750, 771, 804, 810, 846, 858, 909, 937, 954, 966, 989, 1000, 1030, 1044, 1094, 1113, 1159, 1163, 1214, 1234, 1262, 1300, 1366, 1382, 1393, 1396, 1410, 1475, 1480, 1489, 1490, 1548, 1594, 1632, 1643, 1673, 1742, 3050, 3124, 3167, 3183, 3190, 3202, 3216, 3241, 3270
Zero-point energy: 491 kJ/mol
Entropy at 298.15 K (vibrations below 60 cm^-1 counted as 60): 475.9 J/(mol K)
Rotational constants (GHz): 0.857, 0.408, 0.279

25
CC(=O)c1cccc2ccc([N+](=O)[O-])cc12
C 1.870 2.490 -1.966
C 1.443 1.745 -0.722
O 1.666 2.216 0.374
C 0.769 0.417 -0.891
C 0.975 -0.275 -2.065
C 0.431 -1.557 -2.277
C -0.343 -2.136 -1.309
C -0.607 -1.455 -0.096
C -1.432 -2.055 0.888
C -1.718 -1.411 2.059
C -1.171 -0.132 2.257
N -1.492 0.574 3.507
O -1.020 1.686 3.675
O -2.220 -0.004 4.304
C -0.360 0.491 1.349
C -0.048 -0.167 0.133
H 1.085 2.499 -2.720
H 2.127 3.504 -1.678
H 2.750 2.019 -2.403
H 1.584 0.161 -2.842
H 0.630 -2.075 -3.204
H -0.770 -3.119 -1.457
H -1.840 -3.037 0.694
H -2.346 -1.847 2.819
H 0.038 1.466 1.569